## Enthalpies of isomers, calculated (isolated molecules, 298.15 K)

### C22H26 (±0.04 eV)

isomer,relative enthalpy (eV)
c1ccc2c(c1)CC(CC[C@H]1CCCCc3ccccc31)C2,0.000
C[C@H](c1ccccc1)[C@@H]1CCC[C@H](/C=C/c2ccccc2)C1,0.475

### C10H10ClNO2 (±0.03 eV)

isomer,relative enthalpy (eV)
CC(=O)c1cccc(NC(=O)CCl)c1,0.000
CC(=O)CC(=O)Nc1cccc(Cl)c1,0.000

### C12H16N3O5P (±0.013 eV)

isomer,relative enthalpy (eV)
C[C@H](C(N)=O)[C@H](C(=O)O)c1nc([N+](=O)[O-])ccc1P(C)C,0.000
C[C@H](C(N)=O)[C@@H](C(=O)O)c1nc([N+](=O)[O-])ccc1P(C)C,0.103

### C14H16O (±0.011 eV)

isomer,relative enthalpy (eV)
COC[C@@H]1C=C[C@H](c2ccccc2)C=C1,0.000
COC[C@@H]1C=C[C@@H](c2ccccc2)C=C1,0.005

### C12H15NO2 (±0.011 eV)

isomer,relative enthalpy (eV)
COc1ccc([C@H]2C[N@]2CC(C)=O)cc1,0.000
COc1ccc([C@H]2C[N@@]2CC(C)=O)cc1,0.130

### C11H18ClN5O4S3 (±0.015 eV)

isomer,relative enthalpy (eV)
COCC[C@]1(CO)N[C@H](O)[C@@H](C(N)=O)[C@H](Sc2nnns2)[C@]1(S)Cl,0.000
COCC[C@]1(CO)N[C@H](O)[C@@H](C(N)=O)[C@H](Sc2nnns2)[C@@]1(S)Cl,0.014
COCC[C@]1(CO)N[C@H](O)[C@@H](C(N)=O)[C@@H](Sc2nnns2)[C@]1(S)Cl,0.112
COCC[C@]1(CO)N[C@H](O)[C@H](C(N)=O)[C@@H](Sc2nnns2)[C@@]1(S)Cl,0.181

### C8H14ClNO (±0.009 eV)

isomer,relative enthalpy (eV)
C=C(C)C/N=C(\CCCl)OC,0.000
C=C(C)C/N=C(/CCCl)OC,0.161

### C13H16O (±0.01 eV)

isomer,relative enthalpy (eV)
CC(C)c1cccc(/C=C/[C@H]2CO2)c1,0.000
CC(C)c1cccc(/C=C\[C@H]2CO2)c1,0.083